**Geometry, computed (isolated molecules, Å, at the energy minimum)**

COc1ccc(/C=C/OCN)cc1, C10H13NO2:

26
COc1ccc(/C=C/OCN)cc1
C -0.0291 -1.9154 1.8589
N 2.9674 4.3268 -1.9590
C 0.9447 1.0332 -0.2650
O -1.8892 -3.3282 1.9187
H 2.2618 4.9664 -2.2937
H 0.3705 -2.4975 2.6770
H 3.4990 4.0004 -2.7528
H 3.1610 2.5639 -0.9095
C 0.8264 1.4763 -1.5248
H -3.4647 -4.5683 1.9669
H -3.0762 -3.9663 0.3410
H -3.8802 -2.8999 1.5189
H 1.8178 3.6138 -0.4001
C -3.1487 -3.7008 1.3972
C 0.6701 -0.8454 1.3310
O 1.4827 2.5090 -2.1031
C -1.0956 -0.4381 -0.2254
C -1.2747 -2.2630 1.3355
C 2.3801 3.2416 -1.2578
H 0.1554 1.0078 -2.2314
H 1.6382 -0.5919 1.7430
H -1.5467 0.1508 -1.0127
C 0.1594 -0.0874 0.2686
H 1.6616 1.4792 0.4104
C -1.8103 -1.5180 0.2892
H -2.7810 -1.7490 -0.1210

Rotational constants (GHz): 3.550, 0.258, 0.243

CC(=O)CCOc1nc(Cl)c2c(n1)SCC2, C10H11ClN2O2S:

27
CC(=O)CCOc1nc(Cl)c2c(n1)SCC2
H -4.7020 -2.5870 2.2017
C 3.4289 2.1368 0.3784
H 4.1663 1.6178 0.9881
O -0.7912 -0.6553 -1.7234
H 4.8305 2.0011 -1.2793
C 0.2342 -0.0394 -1.1417
O -3.0864 -3.3625 0.4315
C 2.3151 1.2408 -0.0598
H -1.9860 -2.2649 -1.7406
C 1.8374 1.4972 -1.3545
C 1.6155 0.2681 0.6112
H -3.6833 -1.1626 2.5322
H 3.0235 2.9584 0.9735
N 0.5836 -0.3903 0.0920
H -1.8723 -0.5489 0.7875
H -4.9384 -1.0638 1.3101
H -3.1013 -0.4168 -0.4565
C -4.2026 -1.7306 1.7604
N 0.8088 0.8907 -1.9144
H -0.7196 -2.3366 -0.5077
C -3.2227 -2.1917 0.7140
Cl 2.0533 -0.1437 2.2308
C 4.0581 2.6740 -0.9124
C -1.4532 -1.6946 -0.9869
S 2.7381 2.7518 -2.1715
H 4.4802 3.6670 -0.7906
C -2.4142 -1.1151 0.0280

Rotational constants (GHz): 0.829, 0.212, 0.179

C=CO[C@@H](/C=C/N(C)C)CF, C8H14FNO:

25
C=CO[C@@H](/C=C/N(C)C)CF
H 3.0387 -1.0794 -2.3534
H -0.1299 -0.6227 -2.8667
O -0.3426 0.8028 2.0772
H -2.1429 0.7547 1.0912
C -0.0940 2.0939 1.7465
C -0.7197 -0.4268 0.0003
C -0.5256 2.7700 0.6816
F -2.5160 -0.5875 3.2146
C -1.2908 0.0959 1.2886
N 1.2378 -1.0545 -1.3076
H 0.5373 2.5509 2.4952
H -1.1272 2.3286 -0.0963
H -1.4351 -0.7768 -0.7318
H -0.9075 -1.5944 2.5407
H 1.0212 -1.9426 -3.1656
H 2.3048 0.5318 -2.2355
H -2.3935 -1.7221 1.5611
C 0.6022 -0.4994 -0.2159
H -0.3351 -2.1904 -2.0625
C 2.4759 -0.4119 -1.7036
H 3.0743 -0.2043 -0.8194
H 1.2780 -0.1035 0.5322
C -1.7665 -1.0515 2.1477
C 0.4016 -1.4676 -2.4087
H -0.2455 3.8068 0.5898

Rotational constants (GHz): 1.545, 0.604, 0.486

NCC/C=C\CC(N)=O, C6H12N2O:

21
NCC/C=C\CC(N)=O
N 1.4308 1.3101 -0.3739
H 3.0071 0.0483 -1.0791
H -2.6354 -1.2663 -0.4393
H -1.2766 -0.4072 -1.1745
O -3.6027 0.8385 0.4411
C 0.4333 -1.4202 0.6521
C 1.2965 -1.1410 -0.5398
C -2.4054 0.7040 0.2635
H 0.9545 -1.8375 1.5077
C -1.7983 -0.6012 -0.2377
H 2.6783 -0.0007 0.6492
N -1.5039 1.6893 0.4852
H 0.6982 -0.9831 -1.4387
C 2.2078 0.0664 -0.3324
H -1.3420 -1.4544 1.7277
H 1.9251 -2.0127 -0.7336
H 2.0116 2.0904 -0.0952
H -0.5079 1.5289 0.3905
H -1.8444 2.5489 0.8744
H 1.1504 1.4994 -1.3292
C -0.8772 -1.1998 0.7818

Rotational constants (GHz): 2.735, 0.964, 0.775

C#CCOCC(C)=O, C6H8O2:

16
C#CCOCC(C)=O
H -0.6335 -3.1483 -1.3780
C -0.4063 -0.3621 0.7091
C -0.6339 -1.7900 0.2533
H -1.1052 -0.1401 1.5205
H -0.5552 2.4718 -0.8798
C -0.2832 1.8658 -0.0189
H -1.3078 -1.5347 -1.7505
H -0.9011 2.1783 0.8290
C 1.1320 2.0761 0.3089
C -0.5321 -2.0805 -1.2152
H 3.3214 2.3709 0.8167
H 0.4214 -1.7191 -1.5990
H 0.6124 -0.3044 1.1104
C 2.2956 2.2292 0.5817
O -0.8539 -2.6421 1.0840
O -0.5706 0.5292 -0.3724

Rotational constants (GHz): 4.351, 0.997, 0.954

N[C@@H]1NC(=O)[C@@H]1C(F)(F)F, C4H5F3N2O:

15
N[C@@H]1NC(=O)[C@@H]1C(F)(F)F
H -2.0360 0.0075 0.0229
H -0.4596 -1.5050 -1.0110
C 0.0024 -0.7392 -0.3927
F 0.7429 0.5213 -2.2244
O 0.9705 -2.0659 1.5461
C 0.2941 -1.2116 1.0488
H -1.2586 2.0467 -0.6637
C 1.1610 -0.1567 -1.1445
H -0.9234 -0.1406 2.4853
N -0.5722 -0.2832 1.5525
C -1.0076 0.2647 0.2741
H 0.0910 1.9812 0.2729
N -0.8718 1.6850 0.1957
F 1.9952 -1.1040 -1.5657
F 1.8721 0.6998 -0.3963

Rotational constants (GHz): 1.794, 1.355, 0.930